## Computed bond strengths (gas phase, 298.15 K, ±1.9 kJ/mol)

### CC(O)(C#N)C(=O)O

bond,radicals formed,bond dissociation enthalpy (kJ/mol)
C-C,[CH3] + N#C[C](O)C(=O)O,309.8
C-O,C[C](C#N)C(=O)O + [OH],339.2
C-C,C[C](O)C(=O)O + [C]#N,400.8
C-C,C[C](O)C#N + O=[C]O,314.5
C-O,CC(O)([C]=O)C#N + [OH],462.4
C-H,[CH2]C(O)(C#N)C(=O)O + [H],436.9
O-H,CC([O])(C#N)C(=O)O + [H],465.8
O-H,CC(O)(C#N)C([O])=O + [H],473.1

### O=C1NCC1CF

bond,radicals formed,bond dissociation enthalpy (kJ/mol)
C-C,O=C1[CH]CN1 + [CH2]F,386.2
C-F,[CH2]C1CNC1=O + [F],466.8
N-H,O=C1[N]CC1CF + [H],453.9
C-H,O=C1N[CH]C1CF + [H],412.5
C-H,O=C1NC[C]1CF + [H],417.9
C-H,O=C1NCC1[CH]F + [H],413.0

### COC=C=CC1CCC1

bond,radicals formed,bond dissociation enthalpy (kJ/mol)
C-O,[CH3] + [O]C=C=CC1CCC1,265.0
C-O,C[O] + [CH]=C=CC1CCC1,316.2
C-C,[CH]=C=COC + [CH]1CCC1,330.1
C-H,[CH2]OC=C=CC1CCC1 + [H],410.1
C-H,CO[C]=C=CC1CCC1 + [H],404.5
C-H,COC=C=[C]C1CCC1 + [H],358.6
C-H,COC=C=C[C]1CCC1 + [H],357.4
C-H,COC=C=CC1[CH]CC1 + [H],420.8
C-H,COC=C=CC1C[CH]C1 + [H],418.4

### CC(C)(Cl)C[N+](=O)[O-]

bond,radicals formed,bond dissociation enthalpy (kJ/mol)
C-C,[CH3] + C[C](Cl)C[N+](=O)[O-],362.9
C-Cl,C[C](C)C[N+](=O)[O-] + [Cl],340.9
C-C,C[C](C)Cl + [CH2][N+](=O)[O-],359.0
C-H,[CH2]C(C)(Cl)C[N+](=O)[O-] + [H],426.6
C-H,CC(C)(Cl)[CH][N+](=O)[O-] + [H],416.3
C-N,[CH2]C(C)(C)Cl + O=[N+][O-],247.3

### O=Cc1cnon1

bond,radicals formed,bond dissociation enthalpy (kJ/mol)
C-C,[CH]=O + [c]1cnon1,427.9
C-H,O=[C]c1cnon1 + [H],390.3
C-H,O=Cc1[c]non1 + [H],506.2

### CC(O)(O)CN

bond,radicals formed,bond dissociation enthalpy (kJ/mol)
C-C,[CH3] + NC[C](O)O,375.6
C-O,C[C](O)CN + [OH],419.4
C-C,C[C](O)O + [CH2]N,356.8
C-N,[CH2]C(C)(O)O + [NH2],380.5
C-H,[CH2]C(O)(O)CN + [H],432.4
O-H,CC([O])(O)CN + [H],455.3
C-H,CC(O)(O)[CH]N + [H],396.5
N-H,CC(O)(O)C[NH] + [H],427.4

### COC(=O)COCSC

bond,radicals formed,bond dissociation enthalpy (kJ/mol)
C-O,[CH3] + CSCOCC([O])=O,370.5
C-O,C[O] + CSCOC[C]=O,415.2
C-C,CO[C]=O + [CH2]OCSC,371.2
C-O,[CH2]C(=O)OC + CSC[O],329.0
C-O,COC(=O)C[O] + [CH2]SC,339.2
C-S,[CH2]OCC(=O)OC + C[S],303.0
C-S,COC(=O)COC[S] + [CH3],308.6
C-H,[CH2]OC(=O)COCSC + [H],415.0
C-H,COC(=O)[CH]OCSC + [H],372.5
C-H,COC(=O)CO[CH]SC + [H],393.0
C-H,[CH2]SCOCC(=O)OC + [H],402.8

### CC(=S)OC[N+](=O)[O-]

bond,radicals formed,bond dissociation enthalpy (kJ/mol)
C-C,[CH3] + O=[N+]([O-])CO[C]=S,392.2
C-O,C[C]=S + [O]C[N+](=O)[O-],390.4
C-O,CC([O])=S + [CH2][N+](=O)[O-],257.4
C-H,[CH2]C(=S)OC[N+](=O)[O-] + [H],378.6
C-H,CC(=S)O[CH][N+](=O)[O-] + [H],409.2
C-N,[CH2]OC(C)=S + O=[N+][O-],241.2